## Computed conformers (gas phase, atoms numbered as in the SMILES, hydrogens last, ±0.1 kcal/mol)

### CC(=O)Oc1ccc(C(=O)O)[nH]1

conformer: shape | ΔE (kcal/mol)
1: C1-C2-O4-C5 -180°; C2-O4-C5-C6 180°; C7-C8-C9-O10 180°; C8-C9-O11-H18 -180°; hydrogen bond N12-H···O3 2.07 Å | 0.00
2: C1-C2-O4-C5 -180°; C2-O4-C5-C6 179°; C7-C8-C9-O10 0°; C8-C9-O11-H18 180°; hydrogen bond N12-H···O3 2.05 Å | 0.88
3: C1-C2-O4-C5 -180°; C2-O4-C5-C6 1°; C7-C8-C9-O10 180°; C8-C9-O11-H18 -180° | 1.03
4: C1-C2-O4-C5 180°; C2-O4-C5-C6 1°; C7-C8-C9-O10 0°; C8-C9-O11-H18 180° | 2.40
5: C1-C2-O4-C5 180°; C2-O4-C5-C6 -180°; C7-C8-C9-O10 179°; C8-C9-O11-H18 0°; hydrogen bond N12-H···O3 2.07 Å | 4.58

### CC(=O)Oc1ccc(CN)[nH]1

1: C1-C2-O4-C5 180°; C2-O4-C5-C6 179°; C7-C8-C9-N10 -140°; C8-C9-N10-H19 -175°; hydrogen bond N11-H···O3 2.08 Å | 0.00
2: C1-C2-O4-C5 180°; C2-O4-C5-C6 0°; C7-C8-C9-N10 -140°; C8-C9-N10-H19 -174° | 0.94
3: C1-C2-O4-C5 180°; C2-O4-C5-C6 178°; C7-C8-C9-N10 -23°; C8-C9-N10-H19 -64°; hydrogen bond N11-H···O3 2.04 Å | 2.08
4: C1-C2-O4-C5 -179°; C2-O4-C5-C6 4°; C7-C8-C9-N10 -101°; C8-C9-N10-H19 54° | 3.11
5: C1-C2-O4-C5 -2°; C2-O4-C5-C6 88°; C7-C8-C9-N10 143°; C8-C9-N10-H19 -71° | 3.75

### CC(=O)Oc1ccc(N)[nH]1

1: C1-C2-O4-C5 179°; C2-O4-C5-C6 -170°; C7-C8-N9-H16 35°; hydrogen bond N10-H···O3 2.08 Å | 0.00
2: C1-C2-O4-C5 -180°; C2-O4-C5-C6 -1°; C7-C8-N9-H16 55° | 1.35
3: C1-C2-O4-C5 1°; C2-O4-C5-C6 -86°; C7-C8-N9-H16 -36° | 4.26
4: C1-C2-O4-C5 1°; C2-O4-C5-C6 -88°; C7-C8-N9-H16 35° | 4.29

### CC(=O)c1ccc(C(F)(F)F)[nH]1

1: C1-C2-C4-C5 0°; C6-C7-C8-F9 -180° | 0.00
2: C1-C2-C4-C5 -180°; C6-C7-C8-F9 -180° | 3.92

### CC(=O)c1ccc(CN)[nH]1

1: C1-C2-C4-C5 -1°; C6-C7-C8-N9 -148°; C7-C8-N9-H18 72° | 0.00
2: C1-C2-C4-C5 0°; C6-C7-C8-N9 -98°; C7-C8-N9-H18 56° | 1.59
3: C1-C2-C4-C5 -1°; C6-C7-C8-N9 -26°; C7-C8-N9-H18 -65° | 1.96
4: C1-C2-C4-C5 -179°; C6-C7-C8-N9 -149°; C7-C8-N9-H18 -169° | 3.55
5: C1-C2-C4-C5 -178°; C6-C7-C8-N9 -94°; C7-C8-N9-H18 57° | 6.22

### CC(=O)c1ccc(F)[nH]1

conformer: shape; ΔE (kcal/mol)
1: C1-C2-C4-C5 0°; 0.00
2: C1-C2-C4-C5 180°; 4.55